**Computed tautomeric equilibria (gas phase, 298.15 K, ±2 kJ/mol)**

tautomer A: tautomer B; ΔH (A to B) (kJ/mol); ΔG (A to B) (kJ/mol); B at equilibrium (%)
CC(=O)NCCCCCC(=O)O: CC(O)=NCCCCC=C(O)O; 159.1; 159.0; <1
CC(=O)NCCCCCC(=O)O: C=C(O)NCCCCCC(=O)O; 112.0; 111.0; <1
CC(=O)NCCCCCC(=O)O: CC(=O)NCCCCC=C(O)O; 103.4; 103.0; <1
CC(=O)NCCCCCC(=O)O: CC(O)=NCCCCCC(=O)O; 66.1; 59.2; <1
O=CCC(=O)c1ccc(Cl)cc1: O=C(C=CO)c1ccc(Cl)cc1; -19.0; -14.0; >99
O=CCC(=O)c1ccc(Cl)cc1: O=CC=C(O)c1ccc(Cl)cc1; -16.9; -11.6; >99
CC(=O)Oc1ccnc(CO)n1: C=C(O)Oc1ccnc(CO)n1; 83.6; 87.7; <1